Heats of reaction, calculated (gas phase, 298.15 K, ±2 to 5 kJ/mol):

reaction: heat of reaction (kJ/mol)
COC1OCNC1[Si](C)(C)C + ClCl ⇌ COC1(Cl)OCNC1[Si](C)(C)C + Cl: -142
COC1OCNC1[Si](C)(C)C + ClCl ⇌ COC1OCNC1(Cl)[Si](C)(C)C + Cl: -132
CSC1(C)CCC1 + ClCl ⇌ CSC1(C)CCC1Cl + Cl: -135
CSC1(C)CCC1 + [H][H] ⇌ CCCC(C)SC: -133
CSC1(C)CCC1 + ClCl ⇌ CSC1(CCl)CCC1 + Cl: -121
CSC1(C)CCC1 + OO ⇌ CS(=O)C1(C)CCC1 + O: -225
C=COC(C=Cc1cccs1)c1ccc(F)cc1 + C=CC=C ⇌ Fc1ccc(C(C=Cc2cccs2)OC2CC=CCC2)cc1: -158
C=COC(C=Cc1cccs1)c1ccc(F)cc1 + Br ⇌ C=COC(CC(Br)c1cccs1)c1ccc(F)cc1: -66
C=COC(C=Cc1cccs1)c1ccc(F)cc1 + BrBr ⇌ C=COC(c1ccc(F)cc1)C(Br)C(Br)c1cccs1: -97
C=COC(C=Cc1cccs1)c1ccc(F)cc1 + ClCl ⇌ C=COC(C=Cc1ccc(Cl)s1)c1ccc(F)cc1 + Cl: -107
COC(O)Cc1cccs1 + O[N+](=O)[O-] ⇌ COC(O)Cc1ccc([N+](=O)[O-])s1 + O: -112
COC(O)Cc1cccs1 ⇌ COC(=O)Cc1cccs1 + [H][H]: 19
COC(O)Cc1cccs1 + O[N+](=O)[O-] ⇌ COC(O)Cc1sccc1[N+](=O)[O-] + O: -123
COC(O)Cc1cccs1 ⇌ COC=Cc1cccs1 + O: 56
O=[N+]([O-])C(CO)OP(=O)(O)O + O ⇌ O=P(O)(O)O + O=[N+]([O-])C(O)CO: 5
O=[N+]([O-])C(CO)OP(=O)(O)O + ClCl ⇌ O=[N+]([O-])C(Cl)(CO)OP(=O)(O)O + Cl: -89
O=[N+]([O-])C(CO)OP(=O)(O)O + C ⇌ CC(OP(=O)(O)O)[N+](=O)[O-] + CO: 24
O=[N+]([O-])C(CO)OP(=O)(O)O + ClCl ⇌ O=[N+]([O-])C(OP(=O)(O)O)C(O)Cl + Cl: -122
C=C(C)CC(O)(C#N)SC + Br ⇌ CSC(O)(C#N)CC(C)(C)Br: -67
C=C(C)CC(O)(C#N)SC + BrBr ⇌ CSC(O)(C#N)CC(C)(Br)CBr: -113
C=C(C)CC(O)(C#N)SC ⇌ C=C(C)C=C(C#N)SC + O: 20
C=C(C)CC(O)(C#N)SC + O ⇌ CSC(O)(C#N)CC(C)CO: -39
FC(F)(F)Oc1ccn[nH]1 + O[N+](=O)[O-] ⇌ O=[N+]([O-])c1cc(OC(F)(F)F)[nH]n1 + O: -105
FC(F)(F)Oc1ccn[nH]1 + ClCl ⇌ FC(F)(F)Oc1cc(Cl)n[nH]1 + Cl: -113
FC(F)(F)Oc1ccn[nH]1 + ClCl ⇌ FC(F)(F)Oc1[nH]ncc1Cl + Cl: -102
FC(F)(F)Oc1ccn[nH]1 + O[N+](=O)[O-] ⇌ O=[N+]([O-])c1cn[nH]c1OC(F)(F)F + O: -99
C#CCC(=O)Nc1ccccc1 + ClCl ⇌ C#CCC(=O)Nc1cccc(Cl)c1 + Cl: -123
C#CCC(=O)Nc1ccccc1 + ClCl ⇌ C#CCC(=O)Nc1ccccc1Cl + Cl: -126
C#CCC(=O)Nc1ccccc1 + O[N+](=O)[O-] ⇌ C#CCC(=O)Nc1ccccc1[N+](=O)[O-] + O: -124
C#CCC(=O)Nc1ccccc1 + C ⇌ C#CC + CC(=O)Nc1ccccc1: 10
CS(=O)(=O)c1cccc(NCC2CC2)c1 + ClCl ⇌ CS(=O)(=O)c1cc(NCC2CC2)ccc1Cl + Cl: -107
CS(=O)(=O)c1cccc(NCC2CC2)c1 + ClCl ⇌ CS(=O)(=O)c1ccc(Cl)c(NCC2CC2)c1 + Cl: -126
CS(=O)(=O)c1cccc(NCC2CC2)c1 + [H][H] ⇌ CCCCNc1cccc(S(C)(=O)=O)c1: -148
CS(=O)(=O)c1cccc(NCC2CC2)c1 + [H][H] ⇌ CC(C)CNc1cccc(S(C)(=O)=O)c1: -157
COC(=O)c1nc(O)cc(OC(C)=O)n1 + C ⇌ CC + COC(=O)c1nc(O)cc(OC=O)n1: 40
COC(=O)c1nc(O)cc(OC(C)=O)n1 + O[N+](=O)[O-] ⇌ COC(=O)c1nc(O)c([N+](=O)[O-])c(OC(C)=O)n1 + O: -89
COC(=O)c1nc(O)cc(OC(C)=O)n1 + O ⇌ CC(=O)O + COC(=O)c1nc(O)cc(O)n1: -37
COC(=O)c1nc(O)cc(OC(C)=O)n1 + ClCl ⇌ CC(=O)Oc1cc(O)nc(C(=O)OCCl)n1 + Cl: -110
CC(=O)CCC=Cc1cccs1 + [H][H] ⇌ CC(=O)CCCCc1cccs1: -104
CC(=O)CCC=Cc1cccs1 + O[N+](=O)[O-] ⇌ CC(=O)CCC=Cc1sccc1[N+](=O)[O-] + O: -119
CC(=O)CCC=Cc1cccs1 + Br ⇌ CC(=O)CCCC(Br)c1cccs1: -55
CC(=O)CCC=Cc1cccs1 + O[N+](=O)[O-] ⇌ CC(=O)CCC=Cc1ccc([N+](=O)[O-])s1 + O: -114